# Enthalpies of homolysis (computed, gas phase, 298.15 K, from a machine-learned potential, ±0.4 kcal/mol)

## N#CC(N)CCCl

bond: radicals formed, enthalpy of homolysis (kcal/mol)
- C-C: [C]#N + N[CH]CCCl, 112.0
- C-N: N#C[CH]CCCl + [NH2], 78.9
- C-C: N#C[CH]N + [CH2]CCl, 74.2
- C-C: [CH2]C(N)C#N + [CH2]Cl, 90.4
- C-Cl: [CH2]CC(N)C#N + [Cl], 84.8
- C-H: N#C[C](N)CCCl + [H], 83.0
- N-H: N#CC([NH])CCCl + [H], 102.6
- C-H: N#CC(N)[CH]CCl + [H], 100.5
- C-H: N#CC(N)C[CH]Cl + [H], 98.1

## N#CC(N)CCN

- C-C: [C]#N + N[CH]CCN, 114.0
- C-N: N#C[CH]CCN + [NH2], 79.6
- C-C: N#C[CH]N + [CH2]CN, 76.0
- C-C: [CH2]C(N)C#N + [CH2]N, 85.4
- C-N: [CH2]CC(N)C#N + [NH2], 86.8
- C-H: N#C[C](N)CCN + [H], 81.3
- N-H: N#CC([NH])CCN + [H], 102.4
- C-H: N#CC(N)[CH]CN + [H], 102.1
- C-H: N#CC(N)C[CH]N + [H], 91.6
- N-H: N#CC(N)CC[NH] + [H], 100.1